## Reaction thermochemistry (calculated, gas phase, 298.15 K, ±0.02 eV)

reaction: type | reaction enthalpy (eV)
C#CC=C=C + hydrogen ([H][H]) → C#CC=CC: hydrogenation of the C=C bond | -1.897
C#CC=C=CCC(=O)O + methane (C) → C#CC=C=CC + acetic acid (CC(=O)O): exchange of groups with methane | 0.042
C#CCC=C=CC + hydrogen ([H][H]) → C#CCC=CCC: hydrogenation of the C=C bond | -1.742